## Calculated bond strengths (gas phase, 298.15 K, ±0.02 eV)

### C=CC=C(Cl)C(=O)C1CO1

bond,radicals formed,bond dissociation enthalpy (eV)
C-C,[CH]=C (vinyl radical) + [CH]=C(Cl)C(=O)C1CO1,5.106
C-Cl,C=CC=[C]C(=O)C1CO1 + [Cl] (chlorine atom),4.033
C-C,C=CC=[C]Cl + O=[C]C1CO1,4.080
C-C,C=CC=C(Cl)[C]=O + [CH]1CO1,3.728
C-H,[CH]=CC=C(Cl)C(=O)C1CO1 + [H] (hydrogen atom),4.890
C-H,C=[C]C=C(Cl)C(=O)C1CO1 + [H] (hydrogen atom),4.151
C-H,C=C[C]=C(Cl)C(=O)C1CO1 + [H] (hydrogen atom),4.483
C-H,C=CC=C(Cl)C(=O)[C]1CO1 + [H] (hydrogen atom),4.107
C-H,C=CC=C(Cl)C(=O)C1[CH]O1 + [H] (hydrogen atom),4.544

### Clc1ccc(Cl)cc1

bond,radicals formed,bond dissociation enthalpy (eV)
C-Cl,[Cl] (chlorine atom) + Clc1cc[c]cc1,4.203
C-H,Clc1[c]cc(Cl)cc1 + [H] (hydrogen atom),4.973

### CO[SiH2]c1ccc(C(F)(F)F)cc1

bond,radicals formed,bond dissociation enthalpy (eV)
C-O,[CH3] (methyl radical) + [O][SiH2]c1ccc(C(F)(F)F)cc1,4.097
O-Si,C[O] (methoxy radical) + FC(F)(F)c1ccc([SiH2])cc1,4.909
C-Si,CO[SiH2] + FC(F)(F)c1cc[c]cc1,4.414
C-C,CO[SiH2]c1cc[c]cc1 + F[C](F)F,4.768
C-F,CO[SiH2]c1ccc([C](F)F)cc1 + [F] (fluorine atom),5.137
C-H,[CH2]O[SiH2]c1ccc(C(F)(F)F)cc1 + [H] (hydrogen atom),4.210
Si-H,CO[SiH]c1ccc(C(F)(F)F)cc1 + [H] (hydrogen atom),4.008
C-H,CO[SiH2]c1[c]cc(C(F)(F)F)cc1 + [H] (hydrogen atom),4.859
C-H,CO[SiH2]c1c[c]c(C(F)(F)F)cc1 + [H] (hydrogen atom),4.934

### CC(=O)NC1CN(OC(C)=O)CCO1

bond,radicals formed,bond dissociation enthalpy (eV)
C-C,[CH3] (methyl radical) + CC(=O)ON1CCOC(N[C]=O)C1,3.787
C-N,C[C]=O (acetyl radical) + CC(=O)ON1CCOC([NH])C1,4.108
C-N,CC([NH])=O + CC(=O)ON1C[CH]OCC1,4.166
N-O,CC(=O)NC1C[N]CCO1 + CC([O])=O,2.328
C-O,CC(=O)NC1CN([O])CCO1 + C[C]=O (acetyl radical),2.823
C-C,CC(=O)NC1CN(O[C]=O)CCO1 + [CH3] (methyl radical),3.999
C-H,[CH2]C(=O)NC1CN(OC(C)=O)CCO1 + [H] (hydrogen atom),4.207
N-H,CC(=O)[N]C1CN(OC(C)=O)CCO1 + [H] (hydrogen atom),4.592
C-H,CC(=O)N[C]1CN(OC(C)=O)CCO1 + [H] (hydrogen atom),4.106
C-H,CC(=O)NC1[CH]N(OC(C)=O)CCO1 + [H] (hydrogen atom),4.136
C-H,[CH2]C(=O)ON1CCOC(NC(C)=O)C1 + [H] (hydrogen atom),4.266
C-H,CC(=O)NC1CN(OC(C)=O)[CH]CO1 + [H] (hydrogen atom),4.214
C-H,CC(=O)NC1CN(OC(C)=O)C[CH]O1 + [H] (hydrogen atom),4.257

### CCC(O)CN(C)C

bond,radicals formed,bond dissociation enthalpy (eV)
C-C,[CH3] (methyl radical) + [CH2]C(O)CN(C)C,3.936
C-C,[CH2]C (ethyl radical) + CN(C)C[CH]O,3.687
C-O,CC[CH]CN(C)C + [OH] (hydroxyl radical),4.252
C-C,CC[CH]O + [CH2]N(C)C,3.520
C-N,[CH2]C(O)CC + C[N]C,3.575
C-N,CCC(O)C[N]C + [CH3] (methyl radical),3.401
C-H,[CH2]CC(O)CN(C)C + [H] (hydrogen atom),4.403
C-H,C[CH]C(O)CN(C)C + [H] (hydrogen atom),4.346
C-H,CC[C](O)CN(C)C + [H] (hydrogen atom),4.019
O-H,CCC([O])CN(C)C + [H] (hydrogen atom),4.575
C-H,CCC(O)[CH]N(C)C + [H] (hydrogen atom),4.084
C-H,[CH2]N(C)CC(O)CC + [H] (hydrogen atom),4.023

### CS(=O)(=O)C1CC(Br)CCC1=O

bond,radicals formed,bond dissociation enthalpy (eV)
C-S,[CH3] (methyl radical) + O=C1CCC(Br)CC1[S](=O)=O,3.199
C-S,C[S](=O)=O + O=C1[CH]CC(Br)CC1,2.721
C-Br,CS(=O)(=O)C1C[CH]CCC1=O + [Br] (bromine atom),3.078
C-H,[CH2]S(=O)(=O)C1CC(Br)CCC1=O + [H] (hydrogen atom),4.540
C-H,CS(=O)(=O)[C]1CC(Br)CCC1=O + [H] (hydrogen atom),4.087
C-H,CS(=O)(=O)C1[CH]C(Br)CCC1=O + [H] (hydrogen atom),4.143
C-H,CS(=O)(=O)C1C[C](Br)CCC1=O + [H] (hydrogen atom),4.274
C-H,CS(=O)(=O)C1CC(Br)[CH]CC1=O + [H] (hydrogen atom),4.168
C-H,CS(=O)(=O)C1CC(Br)C[CH]C1=O + [H] (hydrogen atom),3.954

### CC1CC(=O)N(c2ccccc2)C1

bond,radicals formed,bond dissociation enthalpy (eV)
C-C,[CH3] (methyl radical) + O=C1C[CH]CN1c1ccccc1,3.835
C-N,CC1C[N]C(=O)C1 + [c]1ccccc1 (phenyl radical),4.720
C-H,[CH2]C1CC(=O)N(c2ccccc2)C1 + [H] (hydrogen atom),4.414
C-H,C[C]1CC(=O)N(c2ccccc2)C1 + [H] (hydrogen atom),4.180
C-H,CC1[CH]C(=O)N(c2ccccc2)C1 + [H] (hydrogen atom),4.117
C-H,CC1CC(=O)N(c2[c]cccc2)C1 + [H] (hydrogen atom),4.858
C-H,CC1CC(=O)N(c2c[c]ccc2)C1 + [H] (hydrogen atom),4.881
C-H,CC1CC(=O)N(c2cc[c]cc2)C1 + [H] (hydrogen atom),4.916
C-H,CC1[CH]N(c2ccccc2)C(=O)C1 + [H] (hydrogen atom),4.054

### CN=C(COC)C[Si](C)(C)C

bond,radicals formed,bond dissociation enthalpy (eV)
C-N,[CH3] (methyl radical) + COCC(=[N])C[Si](C)(C)C,3.159
C-C,CN=[C]C[Si](C)(C)C + [CH2]OC,3.592
C-O,[CH2]C(C[Si](C)(C)C)=NC + C[O] (methoxy radical),3.273
C-O,CN=C(C[O])C[Si](C)(C)C + [CH3] (methyl radical),3.604
C-C,CN=[C]COC + [CH2][Si](C)(C)C,3.820
C-Si,[CH2]C(COC)=NC + C[Si](C)C,3.610
C-Si,CN=C(COC)C[Si](C)C + [CH3] (methyl radical),4.031
C-H,[CH2]N=C(COC)C[Si](C)(C)C + [H] (hydrogen atom),3.789
C-H,CN=C([CH]OC)C[Si](C)(C)C + [H] (hydrogen atom),3.630
C-H,[CH2]OCC(C[Si](C)(C)C)=NC + [H] (hydrogen atom),4.183
C-H,CN=C([CH][Si](C)(C)C)COC + [H] (hydrogen atom),3.967
C-H,[CH2][Si](C)(C)CC(COC)=NC + [H] (hydrogen atom),4.381